## Reaction thermochemistry, computed (isolated molecules, 298.15 K, ±2 kJ/mol)

| reaction | type | heat of reaction (kJ/mol) | ΔG (kJ/mol) |
| --- | --- | --- | --- |
| Oc1cnoc1 + ClCl (chlorine) ⇌ Oc1cnoc1Cl + Cl (hydrogen chloride) | chlorination of the aromatic ring | -113 | -109 |
| Oc1cnoc1 + O[N+](=O)[O-] (nitric acid) ⇌ O=[N+]([O-])c1oncc1O + O (water) | nitration of the aromatic ring with nitric acid | -115 | -105 |
| O=C(OO)C1CCCO1 + CSC (dimethyl sulfide) ⇌ O=C(O)C1CCCO1 + CS(C)=O (dimethyl sulfoxide) | oxidation of dimethyl sulfide by the hydroperoxide | -207 | -204 |
| O=C(OO)C1CCCO1 + [H][H] (hydrogen) ⇌ O=C(O)C1CCCO1 + O (water) | reduction of the hydroperoxide with hydrogen | -334 | -343 |